Proton affinities of OCc1cc2cccc(O)c2[nH]1 (calculated, gas phase, 298.15 K, ±0.5 kcal/mol):

ion formed: atom, proton affinity (kcal/mol)
OCc1cc2cccc([OH2+])c2[nH]1: O, 181.0